**Geometry (computed, gas phase, Å, at the energy minimum)**

19
C7H10N2
C 0.7728 -0.1900 -1.0311
H -1.6414 -0.9680 2.6263
H -1.3490 -1.9066 1.1581
H 0.5013 -0.2819 1.5609
N 3.9300 -1.2264 -2.3256
C -0.3218 0.1438 -0.3314
H -0.1107 0.2789 -2.9586
N 1.7691 -0.3734 -3.2628
H -2.5134 -0.5792 1.1440
C 2.9087 -0.8277 -2.7118
H -0.8347 1.4182 2.8047
C -0.4479 0.0741 1.1549
H -1.1989 0.4959 -0.8711
H 1.6685 -0.5462 -0.5356
H -1.6794 1.8485 1.3181
H 0.0502 2.1684 1.4716
C -0.7411 1.4634 1.7204
C -1.5525 -0.9086 1.5424
C 0.7906 -0.0835 -2.4734
SMILES: CC(C)/C=C/C=N\C#N

19
C7H10N2
H -1.5059 1.4550 1.2765
H 0.1916 -1.1029 1.7974
H 2.3598 0.8185 -0.5407
C -0.4813 -0.2876 2.0333
N -0.9022 -0.2693 3.2541
C -0.3576 0.6044 -0.2638
H -0.9973 -1.6487 -1.6854
N -2.4704 1.5183 4.0410
C 0.5808 -0.3922 -0.8681
H 0.8730 -1.1352 -0.1261
C -1.7427 0.7131 3.6245
C -0.1137 -1.1106 -2.0249
H -0.4246 -0.3938 -2.7864
H -0.6920 1.3778 -0.9500
C -0.8262 0.6602 0.9954
H 1.5815 1.0786 -2.1033
H 0.5663 -1.8226 -2.4912
C 1.8391 0.3238 -1.3590
H 2.5217 -0.3868 -1.8234
SMILES: CC(C)/C=C\C=N/C#N

28
C13H14O
C 0.0824 2.9318 0.2554
H -0.1873 -1.5807 0.3876
C -0.2983 0.7400 1.9110
H 0.9555 -3.5767 -0.6605
C 2.2470 -1.9365 -1.0418
H 1.4055 1.4545 2.9999
H -2.1892 -0.9026 1.1960
C 0.9154 -2.6235 -1.1960
H -0.4431 -0.1164 2.5580
C -2.2837 -0.0301 0.5486
C -1.1592 0.9383 0.8339
H -1.2592 -1.5216 -2.4853
C -0.2204 -1.8112 -0.6712
H 3.1149 -2.5436 -1.2718
H 1.7513 3.4109 1.5213
H 3.4124 -0.2524 -0.5788
C 0.7451 1.6256 2.1615
C 2.4200 -0.6714 -0.6609
C -2.2972 -0.4601 -0.9091
C -0.9601 2.0463 0.0089
C -1.2139 -1.3237 -1.4210
O -3.1670 -0.0627 -1.6625
H 0.2258 3.7844 -0.3933
H -3.2494 0.4351 0.7415
C 0.9399 2.7230 1.3315
H 0.7486 -2.8673 -2.2476
H -1.6231 2.2115 -0.8311
H 1.5876 -0.0209 -0.4242
SMILES: C=CC/C=C/C(=O)Cc1ccccc1

28
C13H14O
H -3.4490 -0.0955 -2.5693
C -1.5166 -0.7535 -1.9187
C 1.1282 -0.2714 -0.4403
H 2.5351 4.1519 2.7786
H 3.3285 1.8195 0.9486
H 1.1712 -1.6191 -2.0723
O 1.8450 0.5182 -1.0274
C -2.9014 -0.8299 -1.9958
H 0.6777 3.2589 1.5347
C 0.6142 -0.0382 0.9281
C 3.1732 3.4284 2.2881
H -0.9888 0.0405 -2.4320
H -3.3941 -3.5776 -0.0787
H 0.2547 1.1540 2.5856
H 4.2288 3.4610 2.5155
C -0.7935 -1.6921 -1.1802
H -4.6605 -1.9054 -1.3918
C -3.5833 -1.8464 -1.3331
C 2.6768 2.5374 1.4319
H -0.9333 -3.4385 0.0547
C 0.6543 1.1346 1.5776
H 1.1127 2.4896 -0.0049
H 1.0986 -2.4019 -0.4865
C 0.7070 -1.5789 -1.0884
C -1.4847 -2.7049 -0.5197
H 0.1509 -0.8876 1.4150
C -2.8718 -2.7848 -0.5957
C 1.2204 2.4318 1.0764
SMILES: C=CC/C=C\C(=O)Cc1ccccc1

38
C15H17N3O2S
C -0.8063 -1.8740 -1.5720
C -1.5634 -4.9627 -3.3282
H 1.8262 4.3437 -0.2162
H -2.5918 -4.7190 -3.5852
H -0.3707 2.7170 1.1561
H 1.4944 1.6516 2.4160
H -0.7671 -3.0529 -3.9449
C -0.7708 -3.7067 -3.0686
C 0.8062 4.1841 0.1403
C 0.3037 -1.3084 -2.1407
C -1.0244 -0.1085 0.0713
H -2.3413 -1.7707 -0.0390
S 0.0346 -0.9334 2.6702
C -1.4753 -1.2767 -0.4541
C 0.6465 2.8025 0.7725
N -1.3662 1.1399 3.3177
O -1.6967 0.4771 1.1391
C -1.0995 0.3429 2.3388
C 0.1552 -0.3289 4.2785
H 2.4897 2.4171 -1.2977
H -0.7629 1.3160 5.3425
H 0.8197 -1.7433 -2.9810
H 0.2659 -3.9396 -2.8118
C -0.6525 0.7517 4.4306
H 0.8047 -0.7902 5.0017
H 1.4379 3.3940 2.6957
C 0.8125 1.7123 -0.2415
C 0.7642 -0.0840 -1.5862
H 0.1259 4.3171 -0.6994
H -1.1197 -5.5165 -4.1538
C 1.6154 2.6254 1.9437
C 0.1074 0.5345 -0.4846
N 1.7947 1.7041 -1.1655
H 2.6488 2.7125 1.6034
O -1.3852 -3.0324 -1.9790
H -1.5676 -5.5984 -2.4453
H 0.5996 4.9575 0.8784
N 1.8081 0.6451 -2.0019
SMILES: CCOc1cc(Oc2nccs2)c2c(C(C)C)[nH]nc2c1

13
C4HF3O5
C 0.6787 0.2647 1.9803
O -1.2876 -1.0518 1.6351
F 1.0543 0.4846 -2.6543
O 1.6397 0.7703 1.4787
C 0.0138 -0.6591 -0.3382
C -0.3228 -0.5286 1.1421
O 0.3653 0.3220 3.2683
F -0.7336 1.6692 -2.7518
O 0.5607 -1.6003 -0.8107
F -0.8461 -0.4613 -2.9913
H -0.4564 -0.1759 3.3991
O -0.4375 0.4467 -0.9952
C -0.2285 0.5194 -2.3621
SMILES: O=C(O)C(=O)C(=O)OC(F)(F)F